Geometry, computed (isolated molecules, Å, at the energy minimum):

C#CCCOC(=O)/C=C/[S@@](C)=O, C8H10O3S

Rotational constants (GHz): 3.310, 0.248, 0.241

22
C#CCCOC(=O)/C=C/[S@@](C)=O C8H10O3S
C -1.9038 3.6325 -3.8351
C -1.4171 3.1534 -2.8426
C -0.8083 2.5333 -1.6694
C -0.0495 1.2749 -2.0673
O 0.6368 0.7229 -0.9340
C -0.1139 -0.0268 -0.1115
O -1.2887 -0.2462 -0.2758
C 0.7017 -0.5422 1.0118
C 0.1421 -1.3242 1.9318
S 1.1098 -1.8802 3.3069
C 0.9365 -3.6332 2.9365
O 2.5154 -1.5110 3.0407
H -2.3413 4.0652 -4.7000
H -1.5800 2.2748 -0.9454
H -0.1195 3.2327 -1.1953
H 0.7317 1.5060 -2.7848
H -0.7274 0.5323 -2.4805
H 1.7496 -0.2817 1.0709
H -0.9088 -1.5867 1.9137
H -0.1171 -3.9053 2.9645
H 1.3687 -3.8220 1.9567
H 1.4833 -4.1686 3.7081

C#CCCOC(=O)/C=C/SC, C8H10O2S

Rotational constants (GHz): 4.244, 0.276, 0.268

21
C#CCCOC(=O)/C=C/SC C8H10O2S
C -4.2699 3.3277 -0.1149
C -3.4539 2.4776 -0.3670
C -2.4305 1.4822 -0.6720
C -1.0417 2.1045 -0.6162
O -0.0493 1.1609 -1.0359
C 0.3425 0.2738 -0.0979
O -0.1024 0.2503 1.0257
C 1.3660 -0.6308 -0.6385
C 1.8742 -1.5844 0.1540
S 3.0828 -2.7178 -0.3419
C 3.2951 -3.6447 1.1888
H -4.9992 4.0652 0.1103
H -2.5994 1.0724 -1.6682
H -2.4840 0.6630 0.0438
H -0.8187 2.4494 0.3904
H -0.9618 2.9301 -1.3170
H 1.6762 -0.4912 -1.6637
H 1.5127 -1.6611 1.1734
H 2.3668 -4.1312 1.4745
H 3.6459 -2.9942 1.9850
H 4.0483 -4.4017 0.9876

C#CCCOC(=O)/C=C\SC, C8H10O2S

Rotational constants (GHz): 3.012, 0.341, 0.316

21
C#CCCOC(=O)/C=C\SC C8H10O2S
C -2.3192 -2.2454 4.1830
C -1.9496 -1.4438 3.3627
C -1.4550 -0.4832 2.3807
C 0.0671 -0.5061 2.3279
O 0.5585 0.5230 1.4612
C 0.5228 0.2339 0.1439
O 0.1042 -0.8114 -0.3023
C 1.0491 1.3305 -0.6633
C 1.1039 1.2535 -2.0055
S 0.5936 -0.0773 -2.9847
C 0.9978 0.6185 -4.6022
H -2.6612 -2.9506 4.8984
H -1.8512 -0.7233 1.3951
H -1.7888 0.5205 2.6448
H 0.4218 -1.4749 1.9849
H 0.4888 -0.2816 3.3029
H 1.4001 2.2159 -0.1565
H 1.5053 2.0951 -2.5566
H 2.0615 0.8273 -4.6818
H 0.7317 -0.1382 -5.3358
H 0.4189 1.5175 -4.7968